Computed conformers (gas phase, atoms numbered as in the SMILES, hydrogens last, ±0.4 kJ/mol)

CO/C(CCC#N)=N\CO:

{"conformer": "1", "shape": "C1-O2-C3-C4 1°; O2-C3-C4-C5 180°; C3-C4-C5-C6 -180°; C3-N8-C9-O10 171°; N8-C9-O10-H20 42°", "relative_energy_kj_per_mol": 0.00}
{"conformer": "2", "shape": "C1-O2-C3-C4 3°; O2-C3-C4-C5 -172°; C3-C4-C5-C6 70°; C3-N8-C9-O10 -172°; N8-C9-O10-H20 -46°", "relative_energy_kj_per_mol": 2.48}
{"conformer": "3", "shape": "C1-O2-C3-C4 -3°; O2-C3-C4-C5 109°; C3-C4-C5-C6 -68°; C3-N8-C9-O10 -171°; N8-C9-O10-H20 -39°", "relative_energy_kj_per_mol": 7.47}
{"conformer": "4", "shape": "C1-O2-C3-C4 2°; O2-C3-C4-C5 -180°; C3-C4-C5-C6 -180°; C3-N8-C9-O10 -180°; N8-C9-O10-H20 180°", "relative_energy_kj_per_mol": 10.05}

CO/C(CCC#N)=N\CSC:

{"conformer": "1", "shape": "C1-O2-C3-C4 9°; O2-C3-C4-C5 -175°; C3-C4-C5-C6 68°; C3-N8-C9-S10 82°; N8-C9-S10-C11 65°", "relative_energy_kj_per_mol": 0.00}
{"conformer": "2", "shape": "C1-O2-C3-C4 2°; O2-C3-C4-C5 -180°; C3-C4-C5-C6 -180°; C3-N8-C9-S10 86°; N8-C9-S10-C11 68°", "relative_energy_kj_per_mol": 0.18}
{"conformer": "3", "shape": "C1-O2-C3-C4 4°; O2-C3-C4-C5 -173°; C3-C4-C5-C6 71°; C3-N8-C9-S10 -86°; N8-C9-S10-C11 -69°", "relative_energy_kj_per_mol": 4.00}
{"conformer": "4", "shape": "C1-O2-C3-C4 6°; O2-C3-C4-C5 -112°; C3-C4-C5-C6 65°; C3-N8-C9-S10 -87°; N8-C9-S10-C11 -67°", "relative_energy_kj_per_mol": 8.03}
{"conformer": "5", "shape": "C1-O2-C3-C4 5°; O2-C3-C4-C5 180°; C3-C4-C5-C6 -180°; C3-N8-C9-S10 89°; N8-C9-S10-C11 179°", "relative_energy_kj_per_mol": 8.79}

CO/C(CCC#N)=N\Cc1ccc(C#N)cc1:

{"conformer": "1", "shape": "C1-O2-C3-C4 8°; O2-C3-C4-C5 -176°; C3-C4-C5-C6 66°; C3-N8-C9-C10 166°; N8-C9-C10-C11 151°", "relative_energy_kj_per_mol": 0.00}
{"conformer": "2", "shape": "C1-O2-C3-C4 3°; O2-C3-C4-C5 -179°; C3-C4-C5-C6 -180°; C3-N8-C9-C10 -180°; N8-C9-C10-C11 2°", "relative_energy_kj_per_mol": 0.60}
{"conformer": "3", "shape": "C1-O2-C3-C4 -2°; O2-C3-C4-C5 -180°; C3-C4-C5-C6 -179°; C3-N8-C9-C10 83°; N8-C9-C10-C11 66°", "relative_energy_kj_per_mol": 2.26}
{"conformer": "4", "shape": "C1-O2-C3-C4 7°; O2-C3-C4-C5 -173°; C3-C4-C5-C6 71°; C3-N8-C9-C10 -83°; N8-C9-C10-C11 115°", "relative_energy_kj_per_mol": 5.31}

CO/C(CCC(=O)O)=N\CC(C)C:

{"conformer": "1", "shape": "C1-O2-C3-C4 3°; O2-C3-C4-C5 173°; C3-C4-C5-C6 78°; C4-C5-C6-O7 109°; C5-C6-O8-H21 6°; hydrogen bond O8-H···N9 1.76 Å", "relative_energy_kj_per_mol": 0.00}
{"conformer": "2", "shape": "C1-O2-C3-C4 7°; O2-C3-C4-C5 166°; C3-C4-C5-C6 79°; C4-C5-C6-O7 111°; C5-C6-O8-H21 7°; hydrogen bond O8-H···N9 1.74 Å", "relative_energy_kj_per_mol": 0.09}
{"conformer": "3", "shape": "C1-O2-C3-C4 -11°; O2-C3-C4-C5 176°; C3-C4-C5-C6 -68°; C4-C5-C6-O7 -25°; C5-C6-O8-H21 178°", "relative_energy_kj_per_mol": 1.53}
{"conformer": "4", "shape": "C1-O2-C3-C4 5°; O2-C3-C4-C5 -177°; C3-C4-C5-C6 67°; C4-C5-C6-O7 26°; C5-C6-O8-H21 -178°", "relative_energy_kj_per_mol": 3.28}
{"conformer": "5", "shape": "C1-O2-C3-C4 6°; O2-C3-C4-C5 180°; C3-C4-C5-C6 180°; C4-C5-C6-O7 0°; C5-C6-O8-H21 180°", "relative_energy_kj_per_mol": 5.53}

CO/C(CCC(=O)O)=N\CC=O:

{"conformer": "1", "shape": "C1-O2-C3-C4 2°; O2-C3-C4-C5 174°; C3-C4-C5-C6 -69°; C4-C5-C6-O7 -23°; C5-C6-O8-H20 178°", "relative_energy_kj_per_mol": 0.00}
{"conformer": "2", "shape": "C1-O2-C3-C4 18°; O2-C3-C4-C5 167°; C3-C4-C5-C6 79°; C4-C5-C6-O7 112°; C5-C6-O8-H20 6°; hydrogen bond O8-H···N9 1.78 Å", "relative_energy_kj_per_mol": 1.10}
{"conformer": "3", "shape": "C1-O2-C3-C4 22°; O2-C3-C4-C5 177°; C3-C4-C5-C6 -180°; C4-C5-C6-O7 1°; C5-C6-O8-H20 -180°", "relative_energy_kj_per_mol": 1.89}
{"conformer": "4", "shape": "C1-O2-C3-C4 -2°; O2-C3-C4-C5 180°; C3-C4-C5-C6 180°; C4-C5-C6-O7 1°; C5-C6-O8-H20 180°", "relative_energy_kj_per_mol": 3.25}
{"conformer": "5", "shape": "C1-O2-C3-C4 20°; O2-C3-C4-C5 178°; C3-C4-C5-C6 -63°; C4-C5-C6-O7 153°; C5-C6-O8-H20 -178°", "relative_energy_kj_per_mol": 5.58}

CO/C(CCC(=O)O)=N/CF:

{"conformer": "1", "shape": "C1-O2-C3-C4 -179°; O2-C3-C4-C5 33°; C3-C4-C5-C6 61°; C4-C5-C6-O7 6°; C5-C6-O8-H19 -179°", "relative_energy_kj_per_mol": 0.00}
{"conformer": "2", "shape": "C1-O2-C3-C4 -179°; O2-C3-C4-C5 78°; C3-C4-C5-C6 -179°; C4-C5-C6-O7 -1°; C5-C6-O8-H19 179°", "relative_energy_kj_per_mol": 1.41}
{"conformer": "3", "shape": "C1-O2-C3-C4 179°; O2-C3-C4-C5 58°; C3-C4-C5-C6 69°; C4-C5-C6-O7 10°; C5-C6-O8-H19 -179°", "relative_energy_kj_per_mol": 2.99}